Electron affinities of radicals (computed, isolated molecules, 298.15 K, from a machine-learned potential, ±1.9 kJ/mol):

radical: anion, electron affinity (kJ/mol)
- [CH2]C(=O)C=CCCN: [CH2-]C(=O)C=CCCN, 212
- CC(=O)C=CCC[NH]: CC(=O)C=CCC[NH-], 118